Proton affinities, computed (gas phase, 298.15 K, from a machine-learned potential, ±0.5 kcal/mol):

**C#CCC(=O)C[N+](=O)[O-]**

ion formed: atom | proton affinity (kcal/mol)
C#CCC(=[OH+])C[N+](=O)[O-]: O | 186.9

**CS(=O)(=O)OCCCc1ccccc1**

CS(=O)(=[OH+])OCCCc1ccccc1: O | 202.7
CS(=O)(=O)[OH+]CCCc1ccccc1: O | 188.4

**CC(C)(C)OC(=O)CC(=O)O**

CC(C)(C)OC(=[OH+])CC(=O)O: O | 211.1
CC(C)(C)[OH+]C(=O)CC(=O)O: O | 198.3